Conformers of NS(=O)(=O)[C@@H]1CCCC[C@@H]1/N=C/c1cnsc1, computed (gas phase, atoms numbered as in the SMILES, hydrogens last, ±0.4 kJ/mol):

conformer	shape	energy above the lowest (kJ/mol)
1	H18-N1-S2-O3 170°; N1-S2-C5-C6 49°; C9-C10-N11-C12 116°; N11-C12-C13-C14 7°; S2 on C5 equatorial; N11 on C10 axial	0.0
2	H18-N1-S2-O3 -15°; N1-S2-C5-C6 48°; C9-C10-N11-C12 120°; N11-C12-C13-C14 179°; S2 on C5 equatorial; N11 on C10 axial	4.6
3	H18-N1-S2-O3 8°; N1-S2-C5-C6 -72°; C9-C10-N11-C12 131°; N11-C12-C13-C14 2°; S2 on C5 equatorial; N11 on C10 axial	5.4
4	H18-N1-S2-O3 1°; N1-S2-C5-C6 176°; C9-C10-N11-C12 116°; N11-C12-C13-C14 -6°; S2 on C5 equatorial; N11 on C10 axial	12.8
5	H18-N1-S2-O3 -99°; N1-S2-C5-C6 -151°; C9-C10-N11-C12 -8°; N11-C12-C13-C14 -5°; S2 on C5 axial; N11 on C10 equatorial	18.3